Proton affinities, computed (isolated molecules, 298.15 K, machine-learned potential, ±0.5 kcal/mol)

CS(=O)(=O)c1cc(C2CC2)n[nH]1:

{"ion_formed": "CS(=O)(=O)c1cc(C2CC2)[nH+][nH]1", "atom": "N", "proton_affinity_kcal_per_mol": 212.5}
{"ion_formed": "CS(=O)(=[OH+])c1cc(C2CC2)n[nH]1", "atom": "O", "proton_affinity_kcal_per_mol": 191.8}

Cc1cnc(CCO)o1:

{"ion_formed": "Cc1c[nH+]c(CCO)o1", "atom": "N", "proton_affinity_kcal_per_mol": 226.1}

CC=Cc1cccc(C(=O)OC)c1:

{"ion_formed": "CC=Cc1cccc(C(=[OH+])OC)c1", "atom": "O", "proton_affinity_kcal_per_mol": 204.8}

CSc1cnnc(Cl)n1:

{"ion_formed": "CSc1cn[nH+]c(Cl)n1", "atom": "N", "proton_affinity_kcal_per_mol": 216.4}
{"ion_formed": "CSc1c[nH+]nc(Cl)n1", "atom": "N", "proton_affinity_kcal_per_mol": 209.3}
{"ion_formed": "CSc1cnnc(Cl)[nH+]1", "atom": "N", "proton_affinity_kcal_per_mol": 199.6}
{"ion_formed": "C[SH+]c1cnnc(Cl)n1", "atom": "S", "proton_affinity_kcal_per_mol": 177.4}

NS(=O)(=O)c1cnoc1:

{"ion_formed": "NS(=O)(=O)c1c[nH+]oc1", "atom": "N", "proton_affinity_kcal_per_mol": 195.1}
{"ion_formed": "NS(=O)(=[OH+])c1cnoc1", "atom": "O", "proton_affinity_kcal_per_mol": 183.6}

NC(=O)C1CCN(c2ccccc2)C(=O)C1:

{"ion_formed": "NC(=O)C1CCN(c2ccccc2)C(=[OH+])C1", "atom": "O", "proton_affinity_kcal_per_mol": 230.5}
{"ion_formed": "NC(=[OH+])C1CCN(c2ccccc2)C(=O)C1", "atom": "O", "proton_affinity_kcal_per_mol": 214.0}

CC(=O)CC=CC(=O)CC(C)C:

{"ion_formed": "CC(=O)CC=CC(=[OH+])CC(C)C", "atom": "O", "proton_affinity_kcal_per_mol": 217.9}